# Calculated tautomers (gas phase, 298.15 K, from a machine-learned potential, ±1.9 kJ/mol)

tautomer A: tautomer B, ΔH (A to B) (kJ/mol), ΔG (A to B) (kJ/mol)
N=C(O)c1cc(C(N)=O)n[nH]1: NC(=O)c1cc(C(N)=O)[nH]n1, -54.3, -57.5
N=C(O)C1=CC(C(N)=O)N=N1: NC(=O)c1cc(C(N)=O)[nH]n1, -178.3, -181.8
N=C(O)c1cc(C(=N)O)[nH]n1: NC(=O)c1cc(C(N)=O)[nH]n1, -107.7, -113.7
N=C(O)C1=CC(C(=N)O)N=N1: NC(=O)c1cc(C(N)=O)[nH]n1, -236.3, -240.7
N=C(O)c1cc(C2CC2)n[nH]1: NC(=O)c1cc(C2CC2)n[nH]1, -52.0, -54.9
N=C(O)c1cc(C2CC2)[nH]n1: NC(=O)c1cc(C2CC2)n[nH]1, -50.5, -53.8
NC(=O)C1C=C(C2CC2)N=N1: NC(=O)c1cc(C2CC2)n[nH]1, -118.6, -119.4
NC(=O)c1cc(C2CC2)[nH]n1: NC(=O)c1cc(C2CC2)n[nH]1, 1.6, 1.5
NC(=O)C1C=C(CO)N=N1: NC(=O)c1cc(CO)[nH]n1, -122.7, -123.0
NC(=O)c1cc(CO)n[nH]1: NC(=O)c1cc(CO)[nH]n1, -4.1, -1.9
NC(O)=C1C=C(CO)N=N1: NC(=O)c1cc(CO)[nH]n1, -107.4, -109.9
N=C(O)C1C=C(CO)N=N1: NC(=O)c1cc(CO)[nH]n1, -180.4, -181.7
NC(O)=C1C=C(CO)N=N1: NC(=O)c1cc(CO)n[nH]1, -103.3, -108.1
N=C(O)c1cc(CO)n[nH]1: NC(=O)c1cc(CO)n[nH]1, -53.0, -57.2
N=C(O)C1C=C(CO)N=N1: NC(=O)c1cc(CO)n[nH]1, -176.3, -179.8
NC(=O)C1C=C(CO)N=N1: NC(=O)c1cc(CO)n[nH]1, -118.5, -121.1
N=C(O)C1C=C(Cl)N=N1: NC(=O)c1cc(Cl)[nH]n1, -177.2, -178.6
NC(O)=C1C=C(Cl)N=N1: NC(=O)c1cc(Cl)[nH]n1, -98.8, -101.3
NC(=O)C1C=C(Cl)N=N1: NC(=O)c1cc(Cl)[nH]n1, -119.1, -119.6
NC(=O)c1cc(Cl)n[nH]1: NC(=O)c1cc(Cl)[nH]n1, 1.4, 2.9
NC(O)=C1C=C(Cl)N=N1: NC(=O)c1cc(Cl)n[nH]1, -100.2, -104.3
N=C(O)c1cc(Cl)n[nH]1: NC(=O)c1cc(Cl)n[nH]1, -52.8, -56.5
N=C(O)C1C=C(Cl)N=N1: NC(=O)c1cc(Cl)n[nH]1, -178.6, -181.5
NC(=O)c1cc(Cl)[nH]n1: NC(=O)c1cc(Cl)n[nH]1, -1.4, -2.9
N=C(O)c1cc(F)[nH]n1: NC(=O)c1cc(F)[nH]n1, -54.5, -56.7
N=C(O)C1C=C(F)N=N1: NC(=O)c1cc(F)[nH]n1, -169.4, -170.9
NC(=O)C1C=C(F)N=N1: NC(=O)c1cc(F)[nH]n1, -111.2, -111.8
NC(=O)c1cc(F)n[nH]1: NC(=O)c1cc(F)[nH]n1, 10.1, 11.9
NC(=O)c1cc(O)[nH]n1: NC(=O)c1cc(O)n[nH]1, -9.8, -10.8
N=C(O)c1cc(O)[nH]n1: NC(=O)c1cc(O)n[nH]1, -61.8, -66.2
NC(=O)C1=NN=C(O)C1: NC(=O)c1cc(O)n[nH]1, -58.4, -60.6
NC(=O)C1CC(=O)N=N1: NC(=O)c1cc(O)n[nH]1, -84.1, -85.9
N=C(O)c1cc(S)n[nH]1: NC(=O)c1cc(S)[nH]n1, -56.5, -58.3
N=C(O)c1cc(=S)[nH][nH]1: NC(=O)c1cc(S)[nH]n1, -113.8, -118.3
N=C(O)C1CC(=S)N=N1: NC(=O)c1cc(S)[nH]n1, -183.4, -186.2
N=C(O)C1C=C(S)N=N1: NC(=O)c1cc(S)[nH]n1, -176.2, -177.5
N=C(O)C1=CC(=[N+]([O-])O)N=N1: NC(=O)c1cc([N+](=O)[O-])n[nH]1, -152.6, -157.2
NC(=O)C1C=C([N+](=O)[O-])N=N1: NC(=O)c1cc([N+](=O)[O-])n[nH]1, -134.4, -135.2
NC(=O)C1=CC([N+](=O)[O-])N=N1: NC(=O)c1cc([N+](=O)[O-])n[nH]1, -130.6, -130.6
NC(=O)C1=CC(=[N+]([O-])O)N=N1: NC(=O)c1cc([N+](=O)[O-])n[nH]1, -100.4, -103.5
NCc1cc(-c2ccccc2)n[nH]1: NCc1cc(-c2ccccc2)[nH]n1, 7.2, 5.8
NCc1cc(-c2ccccc2)[nH]n1: NCc1cc(-c2ccccc2)n[nH]1, -7.2, -5.8